# Conformers, calculated (gas phase, atoms numbered as in the SMILES, hydrogens last, ±0.4 kJ/mol)

## CC(=O)NCSc1nc(F)nc(SC/C=N/O)n1

conformer	shape	relative energy (kJ/mol)
1	C1-C2-N4-C5 174°; C2-N4-C5-S6 -83°; N4-C5-S6-C7 -80°; C5-S6-C7-N8 -174°; N11-C12-S13-C14 -168°; hydrogen bond N4-H···N16 2.09 Å	0.0
2	C1-C2-N4-C5 174°; C2-N4-C5-S6 -81°; N4-C5-S6-C7 -70°; C5-S6-C7-N8 4°; N11-C12-S13-C14 -180°	8.5
3	C1-C2-N4-C5 -176°; C2-N4-C5-S6 85°; N4-C5-S6-C7 70°; C5-S6-C7-N8 -5°; N11-C12-S13-C14 180°	14.0
4	C1-C2-N4-C5 178°; C2-N4-C5-S6 -139°; N4-C5-S6-C7 85°; C5-S6-C7-N8 179°; N11-C12-S13-C14 170°	14.6

## CC(=O)NCSc1nc(F)nc(SC/C=N\O)n1

conformer	shape	relative energy (kJ/mol)
1	C1-C2-N4-C5 -4°; C2-N4-C5-S6 -81°; N4-C5-S6-C7 -77°; C5-S6-C7-N8 -168°; N11-C12-S13-C14 -161°; hydrogen bond N4-H···O17 1.97 Å; hydrogen bond O17-H···O3 1.84 Å	0.0
2	C1-C2-N4-C5 175°; C2-N4-C5-S6 -84°; N4-C5-S6-C7 -70°; C5-S6-C7-N8 -177°; N11-C12-S13-C14 0°	2.9
3	C1-C2-N4-C5 176°; C2-N4-C5-S6 -83°; N4-C5-S6-C7 -70°; C5-S6-C7-N8 4°; N11-C12-S13-C14 180°	3.1
4	C1-C2-N4-C5 -172°; C2-N4-C5-S6 83°; N4-C5-S6-C7 70°; C5-S6-C7-N8 177°; N11-C12-S13-C14 1°	3.1
5	C1-C2-N4-C5 -175°; C2-N4-C5-S6 86°; N4-C5-S6-C7 69°; C5-S6-C7-N8 177°; N11-C12-S13-C14 1°	3.2

## CC(=O)NC[Si](C)(C)[C@](NN)(NCC(C)C)[C@H]1C[C@@H]1C[C@H](O)F

conformer	shape	relative energy (kJ/mol)
1	C1-C2-N4-C5 168°; C2-N4-C5-Si6 -119°; N4-C5-Si6-C7 -73°; C5-Si6-C9-N10 -42°; Si6-C9-N10-N11 -57°; hydrogen bond O22-H···O3 1.89 Å	0.0
2	C1-C2-N4-C5 -179°; C2-N4-C5-Si6 -165°; N4-C5-Si6-C7 -172°; C5-Si6-C9-N10 -160°; Si6-C9-N10-N11 -57°; hydrogen bond N4-H···N12 2.20 Å	13.2
3	C1-C2-N4-C5 178°; C2-N4-C5-Si6 -151°; N4-C5-Si6-C7 -175°; C5-Si6-C9-N10 -162°; Si6-C9-N10-N11 -56°; hydrogen bond N4-H···N12 2.19 Å	23.4
4	C1-C2-N4-C5 178°; C2-N4-C5-Si6 -99°; N4-C5-Si6-C7 55°; C5-Si6-C9-N10 -75°; Si6-C9-N10-N11 177°; hydrogen bond N11-H···N12 2.20 Å	50.2

## CC(=O)NC[Si](C)(C)[C@](NN)(NCC(C)C)[C@@H]1C[C@H]1C[C@H](O)F

conformer	shape	relative energy (kJ/mol)
1	C1-C2-N4-C5 -178°; C2-N4-C5-Si6 -152°; N4-C5-Si6-C7 -152°; C5-Si6-C9-N10 -77°; Si6-C9-N10-N11 68°; hydrogen bond O22-H···O3 1.81 Å	0.0
2	C1-C2-N4-C5 -12°; C2-N4-C5-Si6 -155°; N4-C5-Si6-C7 -171°; C5-Si6-C9-N10 160°; Si6-C9-N10-N11 -178°; hydrogen bond O22-H···O3 1.86 Å	0.1
3	C1-C2-N4-C5 178°; C2-N4-C5-Si6 -92°; N4-C5-Si6-C7 45°; C5-Si6-C9-N10 -63°; Si6-C9-N10-N11 -166°; hydrogen bond N11-H···N12 2.24 Å	2.5
4	C1-C2-N4-C5 -180°; C2-N4-C5-Si6 -173°; N4-C5-Si6-C7 172°; C5-Si6-C9-N10 -52°; Si6-C9-N10-N11 -36°	3.0
5	C1-C2-N4-C5 0°; C2-N4-C5-Si6 115°; N4-C5-Si6-C7 177°; C5-Si6-C9-N10 174°; Si6-C9-N10-N11 179°; hydrogen bond O22-H···O3 1.80 Å	4.5